# Bonds broken and formed, computed (isolated molecules, 298.15 K, bond dissociation enthalpies in kJ/mol, ±2 kJ/mol)

CC(=O)CN(C)C(=O)CC#N + C → CCC(C)=O + CNC(=O)CC#N
Broken: C-N in CC(=O)CN(C)C(=O)CC#N 357, C-H in C 438
Formed: C-C in CCC(C)=O 354, N-H in CNC(=O)CC#N 459
ΔH = 795 - 813 = -18 kJ/mol

COC(=O)CC(=O)N(C)CC(=O)OC + Br → COC(=O)CN(C)C(=O)CBr + COC=O
Broken: C-C in COC(=O)CC(=O)N(C)CC(=O)OC 372, Br-H in Br 365
Formed: C-Br in COC(=O)CN(C)C(=O)CBr 273, C-H in COC=O 416
ΔH = 737 - 689 = 48 kJ/mol